Electron affinities of radicals, computed (gas phase, 298.15 K, machine-learned potential, ±0.6 kcal/mol)

| radical | anion | electron affinity (kcal/mol) |
| --- | --- | --- |
| [CH2]C(=O)OC1CCCC(C(F)(F)F)C1 | [CH2-]C(=O)OC1CCCC(C(F)(F)F)C1 | 46.9 |